Geometry and vibrations (calculated, isolated molecules, Å, at the energy minimum):

CCO[C@H]1C[C@H](F)CC[C@@H]1NC, C9H18FNO:

Harmonic vibrations (cm^-1): 55, 72, 80, 114, 117, 183, 210, 232, 262, 286, 316, 336, 375, 422, 442, 470, 489, 518, 548, 711, 801, 819, 842, 854, 869, 904, 942, 958, 995, 1022, 1064, 1074, 1082, 1102, 1125, 1128, 1150, 1163, 1170, 1193, 1205, 1238, 1253, 1262, 1327, 1330, 1337, 1350, 1377, 1382, 1393, 1396, 1402, 1412, 1421, 1432, 1461, 1475, 1486, 1492, 1498, 1503, 1506, 1510, 1520, 1526, 2902, 2964, 3010, 3028, 3037, 3040, 3050, 3052, 3073, 3083, 3091, 3096, 3103, 3109, 3119, 3126, 3129, 3520
Zero-point energy: 708.9 kJ/mol
Entropy at 298.15 K (vibrations below 60 cm^-1 counted as 60): 465.9 J/(mol K)
Rotational constants (GHz): 0.931, 0.847, 0.497

30
CCO[C@H]1C[C@H](F)CC[C@@H]1NC
H -0.948 2.642 -0.427
H 0.218 -0.418 -2.463
H -0.182 -1.980 2.206
C 0.466 -0.782 -1.467
H 1.082 -2.886 0.288
H 1.552 -0.896 -1.420
C 0.041 0.233 -0.415
O 0.732 1.460 -0.616
H 0.173 -2.859 -1.972
H -1.460 -1.408 1.146
H -0.107 -0.382 3.732
H -1.099 3.217 -2.848
N -0.060 0.728 1.952
F -1.559 -1.995 -1.464
H 0.329 1.607 1.634
C 0.023 -2.639 0.171
H -1.199 1.473 -2.622
H 0.313 2.203 -3.182
H -1.039 0.406 -0.475
H 0.533 3.415 -1.004
C 0.424 0.464 3.299
H 1.434 -0.468 1.040
C -0.084 2.521 -1.089
C -0.387 -1.598 1.206
H 0.225 1.330 3.927
C -0.543 2.337 -2.522
H -0.542 -3.561 0.304
H 1.500 0.246 3.337
C 0.347 -0.279 0.985
C -0.181 -2.132 -1.240

CCO[C@H]1C[C@@H](F)CC[C@H]1NC, C9H18FNO:

Harmonic vibrations (cm^-1): 48, 53, 81, 103, 127, 182, 194, 230, 250, 262, 291, 330, 373, 383, 408, 462, 499, 549, 644, 724, 779, 808, 827, 851, 878, 919, 944, 968, 980, 1004, 1040, 1064, 1088, 1104, 1112, 1140, 1155, 1166, 1180, 1190, 1210, 1229, 1240, 1280, 1311, 1318, 1337, 1368, 1373, 1381, 1389, 1396, 1404, 1412, 1416, 1445, 1459, 1471, 1481, 1493, 1495, 1496, 1504, 1509, 1530, 1531, 2987, 2988, 2994, 3003, 3028, 3036, 3043, 3048, 3054, 3062, 3068, 3091, 3099, 3105, 3116, 3128, 3134, 3536
Zero-point energy: 708.1 kJ/mol
Entropy at 298.15 K (vibrations below 60 cm^-1 counted as 60): 469.7 J/(mol K)
Rotational constants (GHz): 0.999, 0.823, 0.540

30
CCO[C@H]1C[C@@H](F)CC[C@H]1NC
H 3.468 -2.527 -1.460
H 2.669 -0.154 -1.483
H -0.537 2.473 2.927
H 1.166 1.415 -0.722
H -3.242 -0.772 -0.161
C -1.500 -0.030 0.905
O 1.045 -0.589 -0.296
H -2.942 0.947 -0.363
C -0.376 0.990 0.701
H 1.066 0.244 1.894
H -0.746 0.807 3.477
C -0.025 1.520 3.061
H -0.827 1.978 0.545
H 1.478 -1.252 -2.204
H 0.764 1.669 3.796
H -1.056 -1.019 1.026
H -2.057 0.198 1.814
H 3.258 -1.915 0.187
C -0.524 0.600 -1.778
H -2.425 -0.160 -2.433
H 0.016 0.292 -2.673
N 0.569 1.120 1.797
H -0.880 1.618 -1.960
F -1.337 -1.627 -1.631
C 2.737 -2.178 -0.732
C -1.739 -0.288 -1.593
C -2.454 -0.029 -0.285
C 1.986 -0.986 -1.273
C 0.401 0.645 -0.563
H 2.044 -2.989 -0.519

CCO[C@H]1C[C@@H](F)CC[C@@H]1NC, C9H18FNO:

Harmonic vibrations (cm^-1): 43, 71, 79, 94, 120, 196, 203, 224, 247, 264, 299, 319, 331, 391, 413, 475, 500, 518, 563, 596, 804, 825, 850, 872, 911, 914, 954, 1006, 1018, 1043, 1061, 1092, 1106, 1122, 1129, 1150, 1153, 1163, 1190, 1193, 1199, 1236, 1259, 1268, 1297, 1311, 1325, 1340, 1348, 1376, 1390, 1404, 1408, 1413, 1419, 1448, 1462, 1490, 1493, 1496, 1501, 1509, 1510, 1512, 1527, 1535, 2916, 2966, 2980, 2997, 3035, 3036, 3037, 3046, 3050, 3053, 3080, 3099, 3103, 3109, 3125, 3130, 3136, 3526
Zero-point energy: 708.2 kJ/mol
Entropy at 298.15 K (vibrations below 60 cm^-1 counted as 60): 472.4 J/(mol K)
Rotational constants (GHz): 0.972, 0.684, 0.420

30
CCO[C@H]1C[C@@H](F)CC[C@@H]1NC
H 0.888 1.036 -2.639
C 0.704 1.815 -1.891
H 0.883 -0.509 -0.987
H 0.456 -0.809 2.963
H -3.350 -0.784 0.689
H 1.295 -2.334 2.693
C 2.017 -0.688 1.530
H -0.968 -2.372 1.647
H 0.271 -2.512 0.415
H -1.814 -0.166 -1.166
H 2.556 -1.340 0.837
C 0.897 -1.450 2.196
F 2.944 -0.286 2.491
H -2.813 -2.441 0.378
H 2.332 1.057 0.332
H -1.160 0.064 1.175
C -2.926 -1.455 -0.070
C 0.445 0.147 -0.221
H -0.978 2.675 -2.912
H 1.050 1.214 1.535
C 1.501 0.536 0.807
H -0.199 3.756 -1.752
C -0.155 -1.835 1.160
C -0.020 2.989 -2.503
C -0.701 -0.611 0.431
H 1.672 2.131 -1.492
H 0.576 3.421 -3.306
N -1.654 -0.990 -0.600
H -3.640 -1.548 -0.885
O -0.109 1.288 -0.856

NC(=O)c1ccncc1CO, C7H8N2O2:

Harmonic vibrations (cm^-1): 70, 116, 132, 186, 218, 295, 319, 331, 388, 411, 511, 533, 586, 615, 632, 657, 734, 750, 806, 857, 863, 954, 978, 998, 1072, 1088, 1104, 1140, 1199, 1227, 1232, 1272, 1337, 1390, 1395, 1441, 1457, 1510, 1527, 1604, 1625, 1638, 1743, 3025, 3101, 3168, 3178, 3198, 3602, 3728, 3741
Zero-point energy: 392.9 kJ/mol
Entropy at 298.15 K (vibrations below 60 cm^-1 counted as 60): 402.5 J/(mol K)
Rotational constants (GHz): 1.496, 1.120, 0.683

19
NC(=O)c1ccncc1CO
O 2.187 -0.308 0.894
C -0.388 1.588 -0.655
C -1.491 1.459 -1.489
H 0.146 -1.938 1.432
N -2.110 0.299 -1.709
C -1.615 -0.776 -1.094
H -2.130 -1.710 -1.284
H 1.822 -1.970 -0.061
O 1.110 -2.585 -0.283
C 0.117 0.455 -0.021
H 2.173 1.754 2.253
H 0.084 2.552 -0.530
N 1.407 1.683 1.608
H -0.819 -2.819 0.246
C -0.035 -2.072 0.362
H -1.891 2.322 -2.004
H 0.617 2.288 1.721
C -0.507 -0.776 -0.248
C 1.322 0.554 0.863

CC/C=C/C=C/c1ccc(F)cc1, C12H13F:

Harmonic vibrations (cm^-1): 20, 47, 64, 73, 142, 180, 196, 244, 252, 284, 371, 397, 419, 431, 444, 513, 527, 580, 647, 721, 778, 797, 815, 825, 851, 867, 888, 922, 950, 962, 974, 1013, 1032, 1035, 1094, 1113, 1134, 1178, 1181, 1234, 1250, 1271, 1287, 1316, 1324, 1329, 1335, 1347, 1386, 1413, 1447, 1490, 1506, 1513, 1551, 1634, 1655, 1671, 1702, 3026, 3038, 3074, 3115, 3121, 3126, 3138, 3140, 3155, 3183, 3195, 3216, 3217
Zero-point energy: 564.4 kJ/mol
Entropy at 298.15 K (vibrations below 60 cm^-1 counted as 60): 471.1 J/(mol K)
Rotational constants (GHz): 3.634, 0.219, 0.210

26
CC/C=C/C=C/c1ccc(F)cc1
H 0.165 0.118 -1.907
H -3.534 2.566 -0.047
C -2.045 1.566 1.089
C -1.354 1.109 0.034
C -4.480 1.648 1.665
H -1.705 1.334 -0.968
H 1.964 -0.866 -3.033
C 3.573 -1.968 -2.157
H 4.065 -2.197 -3.091
C 0.539 -0.134 -0.920
C -3.305 2.363 1.001
H 0.198 0.100 1.151
C 2.346 -1.412 0.281
H 3.970 -2.527 1.161
C 4.112 -2.417 -0.968
C 2.399 -1.227 -2.111
H -5.386 2.251 1.616
C 1.766 -0.931 -0.900
C -0.146 0.318 0.145
F 5.249 -3.133 -0.994
C 3.517 -2.154 0.255
H -1.686 1.330 2.088
H -4.676 0.695 1.174
H -4.267 1.446 2.714
H 1.880 -1.211 1.235
H -3.157 3.331 1.487

CC/C=C\C=C/c1ccc(F)cc1, C12H13F:

Harmonic vibrations (cm^-1): 26, 33, 49, 86, 137, 189, 209, 254, 291, 312, 400, 421, 429, 430, 501, 550, 578, 639, 679, 721, 764, 768, 806, 813, 833, 849, 866, 887, 963, 979, 987, 1016, 1028, 1034, 1046, 1096, 1113, 1156, 1178, 1213, 1248, 1266, 1280, 1299, 1319, 1332, 1341, 1396, 1413, 1436, 1477, 1500, 1506, 1516, 1550, 1627, 1646, 1658, 1694, 3037, 3039, 3091, 3117, 3119, 3143, 3151, 3172, 3179, 3185, 3200, 3216, 3217
Zero-point energy: 566.4 kJ/mol
Entropy at 298.15 K (vibrations below 60 cm^-1 counted as 60): 464.7 J/(mol K)
Rotational constants (GHz): 2.497, 0.281, 0.262

26
CC/C=C\C=C/c1ccc(F)cc1
C 1.092 0.543 1.859
H -0.660 0.965 -3.234
H -1.556 0.837 -1.335
H 2.912 0.305 3.000
C -0.804 -0.849 -4.394
C -0.853 0.486 -0.589
C -1.117 0.812 0.691
C -0.221 -0.090 4.232
H 0.779 -0.912 -0.301
H -1.192 -0.367 -5.290
C -0.016 0.139 -3.535
C -0.945 0.197 3.083
H 1.387 -1.232 -2.551
C 0.590 -0.526 -2.340
C -0.306 0.500 1.875
F 1.870 -0.326 5.274
C 0.238 -0.354 -1.055
H -1.643 -1.261 -3.835
H -0.708 -0.332 5.165
C 1.833 0.263 3.001
H -0.173 -1.682 -4.706
C 1.160 -0.057 4.165
H -2.034 1.357 0.888
H 1.605 0.827 0.952
H 0.785 0.575 -4.137
H -2.026 0.181 3.119